# Conformers (calculated, isolated molecules, atoms numbered as in the SMILES, hydrogens last, ±0.1 kcal/mol)

## CN(C)c1cnc(Cc2ccccc2)cn1

conformer: shape | ΔE (kcal/mol)
1: C1-N2-C4-C5 15°; N6-C7-C8-C9 -82°; C7-C8-C9-C10 74° | 0.00
2: C1-N2-C4-C5 -17°; N6-C7-C8-C9 -85°; C7-C8-C9-C10 69° | 0.02
3: C1-N2-C4-C5 -164°; N6-C7-C8-C9 -79°; C7-C8-C9-C10 77° | 0.02
4: C1-N2-C4-C5 163°; N6-C7-C8-C9 -132°; C7-C8-C9-C10 -113° | 0.40

## CN(C)c1cnc(N(C)C)cn1

1: C1-N2-C4-C5 -158°; N6-C7-N8-C9 23° | 0.00
2: C1-N2-C4-C5 -18°; N6-C7-N8-C9 -164° | 0.04